**Electron affinities of radicals (calculated, isolated molecules, 298.15 K, ±0.03 eV)**

| radical | anion | electron affinity (eV) |
| --- | --- | --- |
| N#C[C]1CCCC(OC(=O)n2ccnn2)C1 | N#C[C-]1CCCC(OC(=O)n2ccnn2)C1 | 1.805 |
| N#C[C]1CCCC(OCCC(F)F)C1 | N#C[C-]1CCCC(OCCC(F)F)C1 | 1.571 |